## Calculated geometry (gas phase, Å, at the energy minimum)

28
C10H13N3O2
C -2.824 -0.202 -0.370
C 3.152 -2.100 0.992
H 1.430 0.048 -2.315
C -0.689 0.860 0.030
H 2.696 -3.031 0.665
H -3.816 -0.479 -0.042
H 2.728 -1.803 1.948
H -0.690 -0.729 -2.955
H -0.083 1.449 0.702
C -0.205 0.405 -1.196
N -3.744 1.176 1.994
H 1.793 2.022 -0.197
H 2.991 1.306 -1.276
C -2.401 1.082 1.777
O -1.586 1.379 2.633
H 4.219 -2.275 1.112
H -4.375 1.209 1.216
C -1.988 0.564 0.436
H -4.023 1.635 2.843
O 3.299 -1.256 -1.242
N 2.397 0.112 0.302
C 2.088 1.109 -0.708
C -1.054 -0.366 -2.003
H 1.968 0.172 1.207
H -2.972 -1.274 -2.224
C -2.342 -0.665 -1.592
C 2.958 -1.066 -0.086
N 1.072 0.719 -1.652
SMILES: CC(=O)NCNc1cccc(C(N)=O)c1

26
C10H12N2O2
H 2.532 -1.175 -1.180
C 3.050 -0.038 0.559
O -1.628 -2.432 -1.673
N 0.236 -0.093 -1.820
C 0.620 1.265 0.172
C -1.166 0.234 -1.855
C -2.090 -1.735 -0.783
H 1.751 2.904 2.974
H -3.815 -2.670 0.015
N -1.960 -0.381 -0.807
H -1.548 -0.105 -2.814
C 2.669 0.973 1.438
C 1.452 1.613 1.236
O -0.044 3.237 2.126
H -1.301 1.311 -1.790
H -3.026 -1.587 1.173
H 3.989 -0.555 0.698
C -2.855 -2.311 0.379
C 2.229 -0.390 -0.498
C 1.022 2.664 2.180
H 0.400 -1.036 -2.135
C 1.001 0.260 -0.714
H -2.305 -3.162 0.771
H 3.299 1.255 2.271
H -0.310 1.804 0.067
H -2.203 0.148 0.011
SMILES: CC(=O)NCNc1cccc(C=O)c1